Interaction energies of PCCCl and OC=O, P···H (computed, isolated molecules, molecules kept rigid in the shapes that they have in contact, zero with the same shapes far apart, ±0.4 kJ/mol)

distance (Å): energy (kJ/mol)
- 2.02: -12
- 2.22: -24
- 2.42: -27
- 2.62: -25
- 2.82: -22
- 3.12: -17
- 3.42: -12
- 3.92: -7
- 4.42: -4
- 5.42: -2
- 6.42: -1
- 8.42: 0